**Computed heats of reaction (gas phase, 298.15 K, ±0.02 eV)**

reaction: reaction enthalpy (eV), Gibbs energy of reaction (eV)
- C=CCC=CCC(=O)O + Br -> C=CCC(Br)CCC(=O)O: -0.838, -0.342
- C=CCC=CCC(=O)O + C -> C=CCC=C + CCC(=O)O: 0.167, 0.087
- C=CCC=CCC(=O)O + BrBr -> C=CCC(Br)C(Br)CC(=O)O: -1.259, -0.733
- C=CCC=CCC(=O)O + BrBr -> O=C(O)CC=CCC(Br)CBr: -1.302, -0.781
- C=CCC=CCCO + O -> OCCC=CCCCO: -0.402, 0.134
- C=CCC=CCCO + ClCl -> C=CCC=CC(Cl)CO + Cl: -1.319, -1.301
- C=CCC=CCCO + C -> C=CCC=C + CCCO: 0.271, 0.181
- C=CCC=CCCO + BrBr -> C=CCC(Br)C(Br)CCO: -1.278, -0.772
- C=CCC=CCF + Br -> CC(Br)CC=CCF: -0.861, -0.382
- C=CCC=CCF + [H][H] -> CCCC=CCF: -1.322, -0.949
- C=CCC=CCF + C=CC=C -> FCC=CCC1CC=CCC1: -1.742, -1.095
- C=CCC=CCF + Br -> C=CCCC(Br)CF: -0.776, -0.301
- C=CCC=CCOC + O -> COCC=CCCCO: -0.360, 0.118
- C=CCC=CCOC + ClCl -> C=CC(Cl)C=CCOC + Cl: -1.281, -1.263
- C=CCC=CCOC + Br -> C=CCCC(Br)COC: -0.793, -0.317
- C=CCC=CCOC + Cl -> COCC=CCC(C)Cl: -0.784, -0.326
- C=CCCl + Cl -> CC(Cl)CCl: -0.784, -0.316
- C=CCCl + O -> C=CCO + Cl: 0.254, 0.278
- C=CCCl + O -> CC(O)CCl: -0.634, -0.139
- C=CCCl + O -> OCCCCl: -0.441, 0.038
- C=CCN + C -> C=C + CCN: 0.214, 0.169
- C=CCN + O -> NCCCO: -0.486, 0.014
- C=CCN + C=CC=C -> NCC1CC=CCC1: -1.710, -1.085
- C=CCN + Cl -> NCCCCl: -0.671, -0.224